Conformers, calculated (gas phase, atoms numbered as in the SMILES, hydrogens last, machine-learned potential, ±0.1 kcal/mol)

COc1ccc2nc(Cc3ccccc3)[nH]c2c1

conformer	shape	ΔE (kcal/mol)
1	C1-O2-C3-C4 178°; N7-C8-C9-C10 -140°; C8-C9-C10-C11 69°	0.00
2	C1-O2-C3-C4 -180°; N7-C8-C9-C10 -157°; C8-C9-C10-C11 -103°	0.05
3	C1-O2-C3-C4 -180°; N7-C8-C9-C10 -123°; C8-C9-C10-C11 -133°	0.21
4	C1-O2-C3-C4 1°; N7-C8-C9-C10 154°; C8-C9-C10-C11 -74°	0.48

COc1ccc2nc(Cl)[nH]c2c1

conformer	shape	ΔE (kcal/mol)
1	C1-O2-C3-C4 180°	0.00
2	C1-O2-C3-C4 0°	0.39

COc1ccc2nc(SC)[nH]c2c1

conformer	shape	ΔE (kcal/mol)
1	C1-O2-C3-C4 180°; N7-C8-S9-C10 0°	0.00
2	C1-O2-C3-C4 1°; N7-C8-S9-C10 1°	0.31